# Enthalpies of isomers, computed (isolated molecules, 298.15 K, machine-learned potential, ±0.01 eV)

## C14H20O

| isomer | relative enthalpy (eV) |
| --- | --- |
| COc1ccc(C/C=C/C(C)(C)C)cc1 | 0.000 |
| COc1ccc(C/C=C\C(C)(C)C)cc1 | 0.179 |

## C12H20O

| isomer | relative enthalpy (eV) |
| --- | --- |
| C=C[C@@H]1C[C@H](C(C)(C)C)CCC1=O | 0.000 |
| C=C[C@@H]1C[C@@H](C(C)(C)C)CCC1=O | 0.045 |